Electron affinities of radicals, calculated (gas phase, 298.15 K, ±2 kJ/mol)

| radical | anion | electron affinity (kJ/mol) |
| --- | --- | --- |
| CS(=O)(=O)[CH]C(O)=CC1CC1 | CS(=O)(=O)[CH-]C(O)=CC1CC1 | 203.6 |
| CS(=O)(=O)CC([O])=CC1CC1 | CS(=O)(=O)CC([O-])=CC1CC1 | 222.9 |
| [CH2]S(=O)(=O)CC(O)=CC1CC1 | [CH2-]S(=O)(=O)CC(O)=CC1CC1 | 249.2 |